## Electron affinities of radicals (computed, isolated molecules, 298.15 K, from a machine-learned potential, ±2 kJ/mol)

radical                 anion                    electron affinity (kJ/mol)
CCC1COC([N]C(C)=O)C1    CCC1COC([N-]C(C)=O)C1    274
[CH2]C(=O)NC1CC(CC)CO1  [CH2-]C(=O)NC1CC(CC)CO1  166